Computed enthalpies of isomers (gas phase, 298.15 K):

C8H12O3S (±0.2 kcal/mol)

isomer	enthalpy above the lowest of these (kcal/mol)
C=CO[C@H](/C=C\SC)CC(=O)O	0.2
C=CO[C@H](/C=C/SC)CC(=O)O	0.0

C6H10ClN (±0.4 kcal/mol)

isomer	enthalpy above the lowest of these (kcal/mol)
ClC[C@H]1N[C@@H]1C1CC1	8.6
ClC/N=C/CC1CC1	0.0

C4H8O3S (±0.18 kcal/mol)

isomer	enthalpy above the lowest of these (kcal/mol)
C[C@H]1O[C@@H]1S(C)(=O)=O	0.0
C[C@H]1O[C@H]1S(C)(=O)=O	2.6

C14H16FN3O3 (±0.9 kcal/mol)

isomer	enthalpy above the lowest of these (kcal/mol)
CC(=O)N1CC[C@H](C(=O)Nc2ccccc2C(N)=O)[C@H]1F	0.0
CC(=O)c1cnc(CNc2ccc(F)cc2O)n1CCO	44.3

C13H17NO3 (±0.7 kcal/mol)

isomer	enthalpy above the lowest of these (kcal/mol)
CC(C)CC(=O)OC(=O)Cc1ccc(N)cc1	8.5
C[C@H](CCc1ccccc1)OC(=O)CC(N)=O	0.0
COC(=O)CC(=O)N(C)CCc1ccccc1	18.0
Cc1ccc(CC(=O)OC(=O)CN(C)C)cc1	25.9
COc1ccc(CC(=O)NCCC(C)=O)cc1	22.4
CC(=O)OCN(C)C(=O)Cc1ccc(C)cc1	9.9

C18H28N2O2 (±0.3 kcal/mol)

isomer	enthalpy above the lowest of these (kcal/mol)
C1CC[C@H]2NCC[C@H](Cc3nc4c(o3)COCC4)CC[C@H]2C1	1.2
C1CC[C@H]2NCC[C@@H](Cc3nc4c(o3)COCC4)CC[C@H]2C1	3.8
C1CC[C@H]2NCC[C@H](Cc3nc4c(o3)COCC4)CC[C@@H]2C1	1.0
C1CC[C@H]2NCC[C@@H](Cc3nc4c(o3)COCC4)CC[C@@H]2C1	0.0

C10H12FNO2 (±0.6 kcal/mol)

isomer	enthalpy above the lowest of these (kcal/mol)
O=C(Cc1ccncc1)C[C@H](O)CF	4.3
Nc1ccc([C@H](O)CC(=O)CF)cc1	0.0
NCC(=O)C[C@H](O)c1ccc(F)cc1	1.3

C5H10FNO (±0.4 kcal/mol)

isomer	enthalpy above the lowest of these (kcal/mol)
CO/C(C)=N/CCF	29.2
C[C@H](CF)CC(N)=O	0.0